## Calculated conformers (gas phase, atoms numbered as in the SMILES, hydrogens last, ±0.4 kJ/mol)

### C=C[C@]1(OC(=O)[C@H]2C[C@@](N)([N+](=O)[O-])C[C@H]2NC)CCNC1

conformer: shape | relative energy (kJ/mol)
1: C1-C2-C3-O4 -124°; C2-C3-O4-C5 74°; C3-O4-C5-O6 -8°; O4-C5-C7-C8 -177°; C8-C9-N10-H28 63°; hydrogen bond N20-H···N16 2.29 Å | 0.00
2: C1-C2-C3-O4 -4°; C2-C3-O4-C5 174°; C3-O4-C5-O6 5°; O4-C5-C7-C8 -4°; C8-C9-N10-H28 65°; hydrogen bond N20-H···O6 2.23 Å | 7.23
3: C1-C2-C3-O4 167°; C2-C3-O4-C5 -66°; C3-O4-C5-O6 8°; O4-C5-C7-C8 -14°; C8-C9-N10-H28 -176° | 9.96
4: C1-C2-C3-O4 -4°; C2-C3-O4-C5 176°; C3-O4-C5-O6 -3°; O4-C5-C7-C8 -172°; C8-C9-N10-H28 64°; hydrogen bond N20-H···O6 2.26 Å | 13.35
5: C1-C2-C3-O4 -143°; C2-C3-O4-C5 -170°; C3-O4-C5-O6 -7°; O4-C5-C7-C8 179°; C8-C9-N10-H28 -176° | 13.77

### C=C[C@]1(OC(=O)[C@H]2C[C@@](N)([N+](=O)[O-])C[C@@H]2NC)CCNC1

1: C1-C2-C3-O4 10°; C2-C3-O4-C5 75°; C3-O4-C5-O6 -12°; O4-C5-C7-C8 151°; C8-C9-N10-H28 67°; hydrogen bond N16-H···N20 2.23 Å | 0.00
2: C1-C2-C3-O4 -3°; C2-C3-O4-C5 177°; C3-O4-C5-O6 -3°; O4-C5-C7-C8 -120°; C8-C9-N10-H28 179°; hydrogen bond N20-H···O6 2.24 Å | 4.72
3: C1-C2-C3-O4 153°; C2-C3-O4-C5 -66°; C3-O4-C5-O6 -1°; O4-C5-C7-C8 51°; C8-C9-N10-H28 66° | 8.34
4: C1-C2-C3-O4 -101°; C2-C3-O4-C5 -65°; C3-O4-C5-O6 3°; O4-C5-C7-C8 -52°; C8-C9-N10-H28 -177° | 8.45
5: C1-C2-C3-O4 105°; C2-C3-O4-C5 62°; C3-O4-C5-O6 -3°; O4-C5-C7-C8 -141°; C8-C9-N10-H28 176° | 10.12

### COc1ccc(/C(COC(F)(F)F)=N/O)cc1

1: C1-O2-C3-C4 180°; C5-C6-C7-C8 -171°; C6-C7-C8-O9 -77°; C7-C8-O9-C10 178°; C8-O9-C10-F11 179° | 0.00
2: C1-O2-C3-C4 -2°; C5-C6-C7-C8 -13°; C6-C7-C8-O9 -60°; C7-C8-O9-C10 169°; C8-O9-C10-F11 -63° | 0.09
3: C1-O2-C3-C4 0°; C5-C6-C7-C8 -22°; C6-C7-C8-O9 -42°; C7-C8-O9-C10 -84°; C8-O9-C10-F11 57° | 0.79
4: C1-O2-C3-C4 -1°; C5-C6-C7-C8 -165°; C6-C7-C8-O9 -82°; C7-C8-O9-C10 -180°; C8-O9-C10-F11 -61° | 0.97

### COc1ccc(/C(COC(F)(F)F)=N\O)cc1

1: C1-O2-C3-C4 0°; C5-C6-C7-C8 27°; C6-C7-C8-O9 57°; C7-C8-O9-C10 -164°; C8-O9-C10-F11 -177° | 0.00
2: C1-O2-C3-C4 -180°; C5-C6-C7-C8 26°; C6-C7-C8-O9 57°; C7-C8-O9-C10 -165°; C8-O9-C10-F11 63° | 0.05
3: C1-O2-C3-C4 179°; C5-C6-C7-C8 -29°; C6-C7-C8-O9 -49°; C7-C8-O9-C10 -77°; C8-O9-C10-F11 -177° | 1.56
4: C1-O2-C3-C4 0°; C5-C6-C7-C8 -170°; C6-C7-C8-O9 -74°; C7-C8-O9-C10 170°; C8-O9-C10-F11 -64° | 1.82

### C=CC/N=C\CCl

1: C1-C2-C3-N4 7°; C2-C3-N4-C5 -87°; N4-C5-C6-Cl7 -108° | 0.00
2: C1-C2-C3-N4 -7°; C2-C3-N4-C5 87°; N4-C5-C6-Cl7 -150° | 0.20
3: C1-C2-C3-N4 128°; C2-C3-N4-C5 -92°; N4-C5-C6-Cl7 -107° | 1.70

15
C=CC/N=C\CCl conformer 1, 0.00 kJ/mol
C 0.29 1.66 1.22
C 1.05 1.34 0.17
C 0.60 0.58 -1.04
N -0.83 0.33 -1.07
C -1.29 -0.70 -0.49
C -0.53 -1.74 0.29
Cl -0.44 -3.25 -0.66
H 0.71 2.21 2.04
H -0.75 1.39 1.26
H 2.09 1.65 0.15
H 1.18 -0.35 -1.12
H 0.84 1.16 -1.93
H -2.36 -0.87 -0.55
H -1.05 -1.98 1.21
H 0.49 -1.43 0.52

15
C=CC/N=C\CCl conformer 2, 0.20 kJ/mol
C 1.62 0.29 1.18
C 0.71 -0.65 1.40
C -0.74 -0.57 1.01
N -1.13 0.73 0.48
C -0.97 0.95 -0.75
C -0.42 -0.00 -1.78
Cl 0.40 0.92 -3.07
H 2.65 0.15 1.49
H 1.37 1.23 0.70
H 1.00 -1.57 1.89
H -0.97 -1.39 0.31
H -1.35 -0.76 1.90
H -1.27 1.93 -1.13
H 0.32 -0.67 -1.36
H -1.21 -0.57 -2.25

15
C=CC/N=C\CCl conformer 3, 1.70 kJ/mol
C -1.85 -0.11 1.34
C -0.80 0.71 1.30
C 0.61 0.25 1.06
N 1.21 1.02 -0.03
C 1.13 0.58 -1.22
C 0.44 -0.66 -1.71
Cl 1.67 -1.89 -2.15
H -2.84 0.27 1.53
H -1.73 -1.17 1.21
H -0.93 1.78 1.43
H 1.22 0.44 1.94
H 0.62 -0.83 0.88
H 1.61 1.17 -2.00
H -0.22 -1.10 -0.97
H -0.13 -0.45 -2.61

### Nc1ccc(CC(=O)O/N=C\CO)cc1

1: H16-N1-C2-C3 -26°; C4-C5-C6-C7 94°; C5-C6-C7-O8 90°; C6-C7-O9-N10 -178°; C7-O9-N10-C11 -74°; hydrogen bond O13-H···O8 2.06 Å | 0.00
2: H16-N1-C2-C3 -27°; C4-C5-C6-C7 -106°; C5-C6-C7-O8 -92°; C6-C7-O9-N10 178°; C7-O9-N10-C11 74°; hydrogen bond O13-H···O8 2.04 Å | 0.12
3: H16-N1-C2-C3 27°; C4-C5-C6-C7 -103°; C5-C6-C7-O8 -118°; C6-C7-O9-N10 -176°; C7-O9-N10-C11 174° | 1.68
4: H16-N1-C2-C3 156°; C4-C5-C6-C7 -67°; C5-C6-C7-O8 97°; C6-C7-O9-N10 -4°; C7-O9-N10-C11 177° | 4.90